Calculated bond strengths (isolated molecules, 298.15 K, machine-learned potential, ±0.5 kcal/mol)

**C=CCC#CCC#N**

bond,radicals formed,bond dissociation enthalpy (kcal/mol)
C-C,[C]#CCC=C + [CH2]C#N,114.3
C-H,[CH]=CCC#CCC#N + [H],112.1
C-C,[CH2]C=C + [C]#CCC#N,111.5
C-H,C=[C]CC#CCC#N + [H],109.3
C-C,[CH2]C#CCC=C + [C]#N,105.7
C-C,[CH]=C + [CH2]C#CCC#N,89.8
C-H,C=CCC#C[CH]C#N + [H],83.9
C-H,C=C[CH]C#CCC#N + [H],79.1

**C=CCC#CCC(F)(F)F**

bond,radicals formed,bond dissociation enthalpy (kcal/mol)
C-F,C=CCC#CC[C](F)F + [F],127.8
C-C,[C]#CCC=C + [CH2]C(F)(F)F,125.8
C-H,[CH]=CCC#CCC(F)(F)F + [H],112.1
C-C,[CH2]C=C + [C]#CCC(F)(F)F,111.3
C-H,C=[C]CC#CCC(F)(F)F + [H],109.3
C-H,C=CCC#C[CH]C(F)(F)F + [H],91.2
C-C,[CH]=C + [CH2]C#CCC(F)(F)F,89.7
C-C,[CH2]C#CCC=C + F[C](F)F,88.1
C-H,C=C[CH]C#CCC(F)(F)F + [H],79.1

**C=CCC#CCCN**

bond,radicals formed,bond dissociation enthalpy (kcal/mol)
C-C,[C]#CCC=C + [CH2]CN,125.9
C-H,[CH]=CCC#CCCN + [H],112.0
C-C,[CH2]C=C + [C]#CCCN,109.5
C-H,C=[C]CC#CCCN + [H],109.0
N-H,C=CCC#CCC[NH] + [H],100.4
C-H,C=CCC#CC[CH]N + [H],93.2
C-H,C=CCC#C[CH]CN + [H],89.9
C-C,[CH]=C + [CH2]C#CCCN,89.1
C-N,[CH2]CC#CCC=C + [NH2],87.4
C-H,C=C[CH]C#CCCN + [H],78.5
C-C,[CH2]C#CCC=C + [CH2]N,72.1

**C=CCC#CCF**

bond,radicals formed,bond dissociation enthalpy (kcal/mol)
C-C,[C]#CCC=C + [CH2]F,123.0
C-H,[CH]=CCC#CCF + [H],111.8
C-C,[CH2]C=C + [C]#CCF,110.6
C-H,C=[C]CC#CCF + [H],109.1
C-F,[CH2]C#CCC=C + [F],97.8
C-C,[CH]=C + [CH2]C#CCF,89.0
C-H,C=CCC#C[CH]F + [H],88.8
C-H,C=C[CH]C#CCF + [H],78.7

**C=CCC#CCN**

bond,radicals formed,bond dissociation enthalpy (kcal/mol)
C-C,[C]#CCC=C + [CH2]N,116.5
C-H,[CH]=CCC#CCN + [H],112.0
C-C,[CH2]C=C + [C]#CCN,109.2
C-H,C=[C]CC#CCN + [H],109.1
N-H,C=CCC#CC[NH] + [H],101.1
C-C,[CH]=C + [CH2]C#CCN,88.8
C-H,C=CCC#C[CH]N + [H],81.9
C-H,C=C[CH]C#CCN + [H],78.5
C-N,[CH2]C#CCC=C + [NH2],73.5

**C=CCC#CCNC(C)=O**

bond,radicals formed,bond dissociation enthalpy (kcal/mol)
C-C,[C]#CCC=C + [CH2]NC(C)=O,116.4
C-H,[CH]=CCC#CCNC(C)=O + [H],112.0
C-C,[CH2]C=C + [C]#CCNC(C)=O,110.5
C-H,C=[C]CC#CCNC(C)=O + [H],109.2
N-H,C=CCC#CC[N]C(C)=O + [H],108.3
C-H,[CH2]C(=O)NCC#CCC=C + [H],98.5
C-N,C=CCC#CC[NH] + C[C]=O,96.5
C-C,[CH]=C + [CH2]C#CCNC(C)=O,89.3
C-C,C=CCC#CCN[C]=O + [CH3],88.5
C-N,[CH2]C#CCC=C + CC([NH])=O,82.4
C-H,C=CCC#C[CH]NC(C)=O + [H],82.2
C-H,C=C[CH]C#CCNC(C)=O + [H],78.9